# Reaction energies, computed (gas phase, 298.15 K, machine-learned potential, ±0.6 kcal/mol)

reaction	type	heat of reaction (kcal/mol)	ΔG (kcal/mol)
CC=Cc1nnc[nH]1 = CC#Cc1nnc[nH]1 + hydrogen, [H][H]	reverse of the hydrogenation of the C#C bond to C=C	42.2	32.6
CC#Cc1nnc(Cl)[nH]1 + hydrogen chloride, Cl = CC#Cc1nnc[nH]1 + chlorine, ClCl	reverse of the chlorination of the aromatic ring	25.9	25.4
CC#Cc1nnc([N+](=O)[O-])[nH]1 + water, O = CC#Cc1nnc[nH]1 + nitric acid, O[N+](=O)[O-]	reverse of the nitration of the aromatic ring with nitric acid	22.4	21.2
ClCC#Cc1nnc[nH]1 + hydrogen chloride, Cl = CC#Cc1nnc[nH]1 + chlorine, ClCl	reverse of the chlorination of a saturated carbon	23.0	22.3
C#Cc1nnc[nH]1 + ethane, CC = CC#Cc1nnc[nH]1 + methane, C	reverse of the exchange of groups with methane	-8.4	-8.7
ClC12CNCCC1CNC2 + hydrogen chloride, Cl = C1CC2CNCC2CN1 + chlorine, ClCl	reverse of the chlorination of a saturated carbon	34.3	33.8
ClC1CNCC2CNCC12 + hydrogen chloride, Cl = C1CC2CNCC2CN1 + chlorine, ClCl	reverse of the chlorination of a saturated carbon	31.4	30.9